Computed proton affinities (isolated molecules, 298.15 K, ±0.02 eV)

**C#CC1COC(S(C)(=O)=O)C1**

{"ion_formed": "C#CC1COC(S(C)(=O)=[OH+])C1", "atom": "O", "proton_affinity_ev": 8.454}
{"ion_formed": "C#CC1C[OH+]C(S(C)(=O)=O)C1", "atom": "O", "proton_affinity_ev": 8.301}

**C#CC1COC(S)C1**

{"ion_formed": "C#CC1C[OH+]C(S)C1", "atom": "O", "proton_affinity_ev": 8.318}

**C#CC1COC([N+](=O)[O-])C1**

{"ion_formed": "C#CC1C[OH+]C([N+](=O)[O-])C1", "atom": "O", "proton_affinity_ev": 8.032}

**C1CC1C1COC(C2CC2)C1**

{"ion_formed": "C1CC1C1C[OH+]C(C2CC2)C1", "atom": "O", "proton_affinity_ev": 8.992}

**C=CC1CC(C(C)=O)CO1**

{"ion_formed": "C=CC1CC(C(C)=O)C[OH+]1", "atom": "O", "proton_affinity_ev": 9.064}
{"ion_formed": "C=CC1CC(C(C)=[OH+])CO1", "atom": "O", "proton_affinity_ev": 9.049}

**C=CC1CC(C(F)(F)F)CO1**

{"ion_formed": "C=CC1CC(C(F)(F)F)C[OH+]1", "atom": "O", "proton_affinity_ev": 8.402}

**C=CC1CC(C)CO1**

{"ion_formed": "C=CC1CC(C)C[OH+]1", "atom": "O", "proton_affinity_ev": 8.823}

**C=CC1CC(C=O)CO1**

{"ion_formed": "C=CC1CC(C=O)C[OH+]1", "atom": "O", "proton_affinity_ev": 8.796}
{"ion_formed": "C=CC1CC(C=[OH+])CO1", "atom": "O", "proton_affinity_ev": 8.630}